Calculated reaction thermochemistry (gas phase, 298.15 K, ±0.6 kcal/mol)

reaction: type, heat of reaction (kcal/mol)
CC(=O)NCC(C)O ⇌ CC(=O)CNC(C)=O + [H][H]: loss of hydrogen from the alcohol, 14.5
CC(=O)NCC(C)O + O ⇌ CC(=O)O + CC(O)CN: hydrolysis of the C(=O)-N bond, 5.3
CC(=O)NCC(C)O + C ⇌ CC + CC(=O)NCCO: exchange of groups with methane, 7.0
CC(=O)NCC(C)O + ClCl ⇌ CC(=O)NC(Cl)C(C)O + Cl: chlorination of a saturated carbon, -32.1
CC(=O)NCC(C)O + ClCl ⇌ CC(=O)NCC(C)(O)Cl + Cl: chlorination of a saturated carbon, -36.9
CC(=O)NCC(C)O ⇌ C=CCNC(C)=O + O: loss of water, 15.2
CC(=O)NCC(C)O + C ⇌ CC(C)O + CNC(C)=O: exchange of groups with methane, 6.7
CC(=O)NCC(C)O ⇌ CC=CNC(C)=O + O: loss of water, 10.0
CC(=O)NCC(C)OO + C ⇌ CC + CC(CNC=O)OO: exchange of groups with methane, 9.3
CC(=O)NCC(C)OO + C ⇌ CC + CC(=O)NCCOO: exchange of groups with methane, 6.9
CC(=O)NCC(C)OO + [H][H] ⇌ CC(=O)NCC(C)O + O: reduction of the hydroperoxide with hydrogen, -72.3
CC(=O)NCC(C)OO + ClCl ⇌ CC(CNC(=O)CCl)OO + Cl: chlorination of a saturated carbon, -26.4
CC(=O)NCC(C)OO + O ⇌ CC(=O)O + CC(CN)OO: hydrolysis of the C(=O)-N bond, 9.3
CC(=O)NCC(C)OO + ClCl ⇌ CC(=O)NCC(CCl)OO + Cl: chlorination of a saturated carbon, -27.3
CC(=O)NCC(C)OO ⇌ CC(=O)CNC(C)=O + O: loss of water from the hydroperoxide, -57.8
CC(=O)NCC(C)OO + CSC ⇌ CC(=O)NCC(C)O + CS(C)=O: oxidation of dimethyl sulfide by the hydroperoxide, -41.8
CC(=O)NCC(C)S(C)(=O)=O + ClCl ⇌ CC(=O)NC(Cl)C(C)S(C)(=O)=O + Cl: chlorination of a saturated carbon, -29.1
CC(=O)NCC(C)S(C)(=O)=O + C ⇌ CCNC(C)=O + CCS(C)(=O)=O: exchange of groups with methane, 6.4
CC(=O)NCC(C)S(C)(=O)=O + ClCl ⇌ CC(=O)NCC(C)S(=O)(=O)CCl + Cl: chlorination of a saturated carbon, -22.8
CC(=O)NCC(C)S(C)(=O)=O + O ⇌ CC(=O)O + CC(CN)S(C)(=O)=O: hydrolysis of the C(=O)-N bond, 7.4